# Reaction thermochemistry, computed (gas phase, 298.15 K, ±0.7 kcal/mol)

reaction: type; heat of reaction (kcal/mol); ΔG (kcal/mol)
CS(=O)(=O)c1cscc1Br + ClCl -> CS(=O)(=O)c1c(Br)csc1Cl + Cl: chlorination of the aromatic ring; -20.2; -19.7
CS(=O)(=O)c1cscc1Br + ClCl -> O=S(=O)(CCl)c1cscc1Br + Cl: chlorination of a saturated carbon; -23.1; -22.3
CS(=O)(=O)c1cscc1Br + O[N+](=O)[O-] -> CS(=O)(=O)c1csc([N+](=O)[O-])c1Br + O: nitration of the aromatic ring with nitric acid; -20.5; -19.0
CS(=O)(=O)c1cscc1Br + O[N+](=O)[O-] -> CS(=O)(=O)c1c(Br)csc1[N+](=O)[O-] + O: nitration of the aromatic ring with nitric acid; -15.3; -13.7
CS(=O)(=O)c1cscc1Br + Cl -> CS(=O)(=O)c1cscc1Cl + Br: exchange of bromine for chlorine; 1.5; 1.4
CS(=O)(=O)c1cscc1Br + ClCl -> CS(=O)(=O)c1csc(Cl)c1Br + Cl: chlorination of the aromatic ring; -24.3; -23.8